## Electron affinities of radicals, calculated (gas phase, 298.15 K, machine-learned potential, ±1.9 kJ/mol)

radical: anion; electron affinity (kJ/mol)
- CCn1ccc([NH])n1: CCn1ccc([NH-])n1; 118.7